## Conformers (calculated, isolated molecules, atoms numbered as in the SMILES, hydrogens last, ±0.4 kJ/mol)

### CS(=O)(=O)c1cccc(NN)c1

conformer	shape	ΔE (kJ/mol)
1	C1-S2-C5-C6 -89°; C8-C9-N10-N11 -159°; C9-N10-N11-H20 -83°	0.00
2	C1-S2-C5-C6 90°; C8-C9-N10-N11 24°; C9-N10-N11-H20 -83°	1.53
3	C1-S2-C5-C6 87°; C8-C9-N10-N11 23°; C9-N10-N11-H20 93°	2.83
4	C1-S2-C5-C6 -95°; C8-C9-N10-N11 -163°; C9-N10-N11-H20 -148°	4.08
5	C1-S2-C5-C6 89°; C8-C9-N10-N11 -160°; C9-N10-N11-H20 -145°	5.37

### CCc1ccc2ccc(C(=O)OC)nc2c1

conformer	shape	ΔE (kJ/mol)
1	C1-C2-C3-C4 74°; C8-C9-C10-O11 1°; C9-C10-O12-C13 179°	0.00
2	C1-C2-C3-C4 174°; C8-C9-C10-O11 -1°; C9-C10-O12-C13 180°	1.54
3	C1-C2-C3-C4 -11°; C8-C9-C10-O11 -1°; C9-C10-O12-C13 180°	6.09

### CC(C)[C@H]1N[C@H]1O

conformer	shape	ΔE (kJ/mol)
1	C1-C2-C4-N5 79°; N5-C6-O7-H18 0°	0.00
2	C1-C2-C4-N5 -158°; N5-C6-O7-H18 -88°	8.88
3	C1-C2-C4-N5 78°; N5-C6-O7-H18 152°	9.97
4	C1-C2-C4-N5 -157°; N5-C6-O7-H18 7°	10.45

### CC(C)[C@H]1N[C@@H]1O

conformer	shape	ΔE (kJ/mol)
1	C1-C2-C4-N5 74°; N5-C6-O7-H18 -5°	0.00
2	C1-C2-C4-N5 -159°; N5-C6-O7-H18 86°	1.97
3	C1-C2-C4-N5 -49°; N5-C6-O7-H18 89°	5.15
4	C1-C2-C4-N5 -172°; N5-C6-O7-H18 -10°	5.38
5	C1-C2-C4-N5 -51°; N5-C6-O7-H18 -7°	5.42

### CP(C)[C@]1([C@@H](CO)NS(=O)(=O)c2cnc[nH]2)CCCC[C@@H]1Cl

conformer	shape	ΔE (kJ/mol)
1	C1-P2-C4-C5 83°; P2-C4-C5-C6 170°; C4-C5-C6-O7 78°; C5-C6-O7-H32 90°; C4-C5-N8-S9 170°; P2 on C4 axial; C5 on C4 equatorial; Cl22 on C21 equatorial; hydrogen bond O7-H···O10 2.21 Å	0.00
2	C1-P2-C4-C5 79°; P2-C4-C5-C6 64°; C4-C5-C6-O7 85°; C5-C6-O7-H32 -92°; C4-C5-N8-S9 125°; hydrogen bond N8-H···O7 2.12 Å	6.45
3	C1-P2-C4-C5 71°; P2-C4-C5-C6 -62°; C4-C5-C6-O7 94°; C5-C6-O7-H32 91°; C4-C5-N8-S9 155°; P2 on C4 axial; C5 on C4 equatorial; Cl22 on C21 equatorial	8.75
4	C1-P2-C4-C5 83°; P2-C4-C5-C6 160°; C4-C5-C6-O7 57°; C5-C6-O7-H32 91°; C4-C5-N8-S9 -109°; P2 on C4 axial; C5 on C4 equatorial; Cl22 on C21 equatorial; hydrogen bond O7-H···O11 2.01 Å	11.36
5	C1-P2-C4-C5 152°; P2-C4-C5-C6 -88°; C4-C5-C6-O7 -149°; C5-C6-O7-H32 -89°; C4-C5-N8-S9 163°; P2 on C4 axial; C5 on C4 equatorial; Cl22 on C21 equatorial; hydrogen bond O7-H···O11 1.88 Å; hydrogen bond N16-H···O7 2.00 Å	18.27

### CN(/C=C/[SiH3])Cc1ccccc1

conformer	shape	ΔE (kJ/mol)
1	C1-N2-C3-C4 6°; C1-N2-C6-C7 60°; N2-C6-C7-C8 46°	0.00
2	C1-N2-C3-C4 7°; C1-N2-C6-C7 62°; N2-C6-C7-C8 -110°	0.59
3	C1-N2-C3-C4 164°; C1-N2-C6-C7 -69°; N2-C6-C7-C8 138°	4.34
4	C1-N2-C3-C4 156°; C1-N2-C6-C7 139°; N2-C6-C7-C8 -26°	5.64